## Conformers, computed (isolated molecules, atoms numbered as in the SMILES, hydrogens last, ±0.4 kJ/mol)

### C=Cc1n[nH]c(/C=C/c2ccnc3[nH]nnc23)n1

conformer: shape | relative energy (kJ/mol)
- 1: C1-C2-C3-N4 179°; N5-C6-C7-C8 180°; C7-C8-C9-C10 -180° | 0.00
- 2: C1-C2-C3-N4 0°; N5-C6-C7-C8 180°; C7-C8-C9-C10 -180° | 4.17
- 3: C1-C2-C3-N4 179°; N5-C6-C7-C8 3°; C7-C8-C9-C10 -178° | 10.67
- 4: C1-C2-C3-N4 -180°; N5-C6-C7-C8 0°; C7-C8-C9-C10 0° | 12.10
- 5: C1-C2-C3-N4 180°; N5-C6-C7-C8 -180°; C7-C8-C9-C10 0° | 14.01

### C=Cc1n[nH]c(/C=C\c2ccnc3[nH]nnc23)n1

- 1: C1-C2-C3-N4 179°; N5-C6-C7-C8 -33°; C7-C8-C9-C10 -140°; hydrogen bond N5-H···N16 1.85 Å | 0.00
- 2: C1-C2-C3-N4 -179°; N5-C6-C7-C8 -177°; C7-C8-C9-C10 -4° | 3.38
- 3: C1-C2-C3-N4 -1°; N5-C6-C7-C8 -32°; C7-C8-C9-C10 -140°; hydrogen bond N5-H···N16 1.85 Å | 3.88
- 4: C1-C2-C3-N4 179°; N5-C6-C7-C8 -18°; C7-C8-C9-C10 -44° | 5.30

### O=CCCC(=O)CO

- 1: O1-C2-C3-C4 1°; C2-C3-C4-C5 -66°; C3-C4-C5-O6 -33°; C4-C5-C7-O8 174°; C5-C7-O8-H16 7°; hydrogen bond O8-H···O6 2.04 Å | 0.00
- 2: O1-C2-C3-C4 0°; C2-C3-C4-C5 -179°; C3-C4-C5-O6 1°; C4-C5-C7-O8 -180°; C5-C7-O8-H16 0°; hydrogen bond O8-H···O6 2.02 Å | 4.96
- 3: O1-C2-C3-C4 -3°; C2-C3-C4-C5 63°; C3-C4-C5-O6 52°; C4-C5-C7-O8 26°; C5-C7-O8-H16 55°; hydrogen bond O8-H···O1 2.08 Å | 5.97
- 4: O1-C2-C3-C4 -119°; C2-C3-C4-C5 -171°; C3-C4-C5-O6 16°; C4-C5-C7-O8 -176°; C5-C7-O8-H16 -5°; hydrogen bond O8-H···O6 2.04 Å | 12.92
- 5: O1-C2-C3-C4 106°; C2-C3-C4-C5 70°; C3-C4-C5-O6 5°; C4-C5-C7-O8 -177°; C5-C7-O8-H16 -3°; hydrogen bond O8-H···O6 2.04 Å | 12.95

### CSc1cc(OC(C)=O)cc(Br)n1

- 1: C1-S2-C3-C4 178°; C4-C5-O6-C7 47°; C5-O6-C7-C8 -179° | 0.00
- 2: C1-S2-C3-C4 180°; C4-C5-O6-C7 -131°; C5-O6-C7-C8 -177° | 0.00
- 3: C1-S2-C3-C4 178°; C4-C5-O6-C7 -87°; C5-O6-C7-C8 180° | 1.66